# Tautomers, computed (isolated molecules, 298.15 K, ±0.014 to 0.03 eV)

tautomer A: tautomer B, ΔH (A to B) (eV), ΔG (A to B) (eV)
- COC1CC(C(N)=O)C(=O)O1: COC1CC(C(=N)O)C(=O)O1, 0.625, 0.628
- COC1CC(C(N)=O)C(=O)O1: COC1CC(=C(N)O)C(=O)O1, 0.431, 0.449
- COC1CC(C(N)=O)C(=O)O1: COC1CC(C(N)=O)=C(O)O1, 0.546, 0.552
- COC1CC(C(N)=O)C(=O)O1: COC1CC(C(=N)O)=C(O)O1, 1.174, 1.193
- O=CCC[N+](=O)[O-]: O=[N+]([O-])CC=CO, 0.264, 0.296
- O=CCC[N+](=O)[O-]: O=CCC=[N+]([O-])O, 0.545, 0.521
- O=CCC[N+](=O)[O-]: [O-][N+](O)=CC=CO, 0.449, 0.487
- O=C(O)CC1=CC1Oc1ccccc1: OC(O)=CC1=CC1Oc1ccccc1, 0.583, 0.609
- O=C(O)CC1CCC=C1CO: OCC1=CCCC1C=C(O)O, 0.998, 0.997
- CC(=O)NC(O)C(=O)OCC=O: C=C(O)NC(O)C(=O)OCC=O, 1.149, 1.185
- CC(=O)NC(O)C(=O)OCC=O: CC(=O)NC(O)=C(O)OCC=O, 0.858, 0.927
- CC(=O)NC(O)C(=O)OCC=O: C=C(O)NC(=O)C(O)OCC=O, 0.817, 0.896
- CC(=O)NC(O)C(=O)OCC=O: CC(O)=NC(O)=C(O)OC=CO, 1.600, 1.662
- Oc1cccc(C=CN2CCCN2)n1: O=c1cccc(C=CN2CCCN2)[nH]1, 0.005, 0.006
- CS(=O)(=O)C(N)C(=O)OCC=O: CS(=O)(=O)C(N)=C(O)OC=CO, 1.092, 1.114
- CS(=O)(=O)C(N)C(=O)OCC=O: CS(=O)(=O)C(=N)C(O)OCC=O, 0.944, 0.966
- CS(=O)(=O)C(N)C(=O)OCC=O: CS(=O)(=O)C(=N)C(O)OC=CO, 1.227, 1.241
- CS(=O)(=O)C(N)C(=O)OCC=O: CS(=O)(=O)C(N)=C(O)OCC=O, 0.888, 0.920
- CC(=O)NC1CCC(Oc2ccccc2)C1=O: CC(O)=NC1=C(O)C(Oc2ccccc2)CC1, 0.695, 0.704
- CC(=O)NC1CCC(Oc2ccccc2)C1=O: CC(O)=NC1CCC(Oc2ccccc2)C1=O, 0.527, 0.570
- CC(=O)NC1CCC(Oc2ccccc2)C1=O: CC(O)=NC1CCC(Oc2ccccc2)=C1O, 0.867, 0.878
- CC(=O)NC1CCC(Oc2ccccc2)C1=O: C=C(O)NC1=C(O)C(Oc2ccccc2)CC1, 1.256, 1.282
- O=CC1CCC(CO)CC1: OC=C1CCC(CO)CC1, 0.347, 0.352
- CSc1ccccc1N(C)c1c[nH]c(NO)n1: CSc1ccccc1N(C)c1cnc(NO)[nH]1, 0.103, 0.111
- CSc1ccccc1N(C)c1c[nH]c(NO)n1: CSc1ccccc1N(C)c1c[nH]c(=NO)[nH]1, 0.285, 0.271
- CC(=O)c1cnc(F)cn1: C=C(O)c1cnc(F)cn1, 0.388, 0.421
- N#Cc1ccc(-c2c[nH]c(=O)nc2N)cc1: N#Cc1ccc(-c2cnc(O)nc2N)cc1, -0.061, -0.048
- N#Cc1ccc(-c2c[nH]c(=O)nc2N)cc1: N#Cc1ccc(-c2c[nH]c(=O)[nH]c2=N)cc1, 0.040, 0.041
- N#Cc1ccc(-c2c[nH]c(=O)nc2N)cc1: N#Cc1ccc(-c2cnc(=O)[nH]c2N)cc1, 0.286, 0.286
- N#Cc1ccc(-c2c[nH]c(=O)nc2N)cc1: N#Cc1ccc(-c2cnc(O)[nH]c2=N)cc1, 0.480, 0.492